A relaxed molecule: calculated positions (Å); atoms in the order of the SMILES, hydrogens last

atom,x (Å),y (Å),z (Å)
C1,-1.626,-3.379,1.984
O2,-0.305,-2.954,1.701
C3,-0.166,-1.802,1.000
C4,1.149,-1.420,0.721
C5,1.396,-0.266,0.005
C6,0.334,0.519,-0.429
N7,0.592,1.714,-1.188
C8,0.815,2.907,-0.557
O9,1.038,3.968,-1.115
O10,0.765,2.799,0.772
C11,0.602,1.571,-2.615
O12,0.406,0.500,-3.108
O13,0.835,2.675,-3.301
C14,-0.968,0.146,-0.158
C15,-1.229,-1.017,0.560
H16,-2.190,-3.550,1.067
H17,-2.150,-2.650,2.604
H18,-1.527,-4.313,2.528
H19,1.955,-2.049,1.070
H20,2.410,0.030,-0.224
H21,0.934,3.687,1.110
H22,0.967,3.423,-2.677
H23,-1.786,0.758,-0.513
H24,-2.251,-1.296,0.760

Bonds of each atom but hydrogen, with their lengths:
C1: O2 1.416, H16 1.090, H17 1.091, H18 1.085
O2: C1 1.416, C3 1.356
C3: O2 1.356, C4 1.397, C15 1.393
C4: C3 1.397, C5 1.380, H19 1.080
C5: C4 1.380, C6 1.390, H20 1.081
C6: C5 1.390, N7 1.439, C14 1.381
N7: C6 1.439, C8 1.368, C11 1.434
C8: N7 1.368, O9 1.219, O10 1.334
O9: C8 1.219
O10: C8 1.334, H21 0.965
C11: N7 1.434, O12 1.195, O13 1.320
O12: C11 1.195
O13: C11 1.320, H22 0.983
C14: C6 1.381, C15 1.391, H23 1.082
C15: C3 1.393, C14 1.391, H24 1.078

Double bonds: C8=O9, C11=O12
Aromatic bonds: C3:C4, C3:C15, C4:C5, C5:C6, C6:C14, C14:C15

SMILES: COc1ccc(N(C(=O)O)C(=O)O)cc1